**Computed electron affinities of radicals (isolated molecules, 298.15 K, machine-learned potential, ±0.02 eV)**

radical: anion, electron affinity (eV)
- CS(=O)C(N[S])C(=O)O: CS(=O)C(N[S-])C(=O)O, 2.404
- CS(=O)[C](NS)C(=O)O: CS(=O)[C-](NS)C(=O)O, 2.421
- [CH2]S(=O)C(NS)C(=O)O: [CH2-]S(=O)C(NS)C(=O)O, 2.730